# Isomers of C5H10FN (calculated, isolated molecules, 298.15 K, ±1.4 kJ/mol)

| isomer | enthalpy above the lowest of these (kJ/mol) |
| --- | --- |
| C/C(F)=C/N(C)C | 95.7 |
| C[C@]1(F)CCNC1 | 1.6 |
| F[C@H]1CCCNC1 | 0.0 |